A distorted molecule: calculated positions (Å), relaxed positions (Å), forces (kcal/mol/Å, ±0.2) and work on the way back, half of force times distance (kcal/mol); atoms in the order of the SMILES, hydrogens last

CO/C(Cc1cccs1)=N/CCl

| atom | x (Å) | y (Å) | z (Å) | x0 (Å) | y0 (Å) | z0 (Å) | Fx (kcal/mol/Å) | Fy (kcal/mol/Å) | Fz (kcal/mol/Å) | work (kcal/mol) |
| --- | --- | --- | --- | --- | --- | --- | --- | --- | --- | --- |
| C1 | 2.883 | 0.856 | -1.424 | 2.883 | 0.856 | -1.424 | 0.3 | -0.4 | -0.7 | 0.0 |
| O2 | 1.476 | 1.101 | -1.342 | 1.476 | 1.101 | -1.342 | -1.2 | 0.1 | 1.1 | 0.0 |
| C3 | 0.711 | 0.027 | -1.112 | 0.711 | 0.027 | -1.112 | 5.9 | 14.6 | -3.2 | 0.0 |
| C4 | -0.734 | 0.431 | -0.958 | -0.734 | 0.431 | -0.958 | -0.1 | 0.3 | -0.5 | 0.0 |
| C5 | -1.093 | 0.638 | 0.485 | -1.093 | 0.638 | 0.485 | 0.4 | 0.3 | 0.2 | 0.0 |
| C6 | -2.076 | 0.008 | 1.195 | -2.076 | 0.008 | 1.195 | -0.2 | 0.0 | 0.4 | 0.0 |
| C7 | -2.140 | 0.431 | 2.552 | -2.140 | 0.431 | 2.552 | 0.0 | -0.2 | -0.4 | 0.0 |
| C8 | -1.199 | 1.373 | 2.844 | -1.199 | 1.373 | 2.844 | 0.0 | 0.2 | 0.1 | 0.0 |
| S9 | -0.237 | 1.754 | 1.479 | -0.237 | 1.754 | 1.479 | 0.1 | 0.0 | -0.1 | 0.0 |
| N10 | 1.230 | -1.131 | -1.023 | 1.230 | -1.131 | -1.023 | -2.8 | 23.7 | -8.0 | 0.0 |
| C11 | 0.302 | -2.142 | -0.751 | 0.361 | -2.227 | -0.720 | 60.8 | -101.1 | 19.1 | 6.4 |
| Cl12 | -0.555 | -2.794 | -2.171 | -0.555 | -2.794 | -2.171 | -7.6 | 4.6 | -8.2 | 0.0 |
| H13 | 3.331 | 1.826 | -1.609 | 3.331 | 1.826 | -1.609 | 0.0 | -0.2 | 0.1 | 0.0 |
| H14 | 3.246 | 0.430 | -0.492 | 3.246 | 0.430 | -0.492 | -0.1 | 0.1 | 0.1 | 0.0 |
| H15 | 3.097 | 0.165 | -2.236 | 3.097 | 0.165 | -2.236 | 0.0 | 0.4 | 0.3 | 0.0 |
| H16 | -0.886 | 1.345 | -1.532 | -0.886 | 1.345 | -1.532 | 0.3 | -0.5 | 0.3 | 0.0 |
| H17 | -1.378 | -0.342 | -1.373 | -1.378 | -0.342 | -1.373 | -0.2 | 0.7 | 0.1 | 0.0 |
| H18 | -2.731 | -0.731 | 0.756 | -2.731 | -0.731 | 0.756 | -0.1 | -0.1 | -0.1 | 0.0 |
| H19 | -2.848 | 0.052 | 3.272 | -2.848 | 0.052 | 3.272 | -0.1 | 0.0 | 0.1 | 0.0 |
| H20 | -1.019 | 1.865 | 3.785 | -1.019 | 1.865 | 3.785 | 0.0 | 0.0 | 0.0 | 0.0 |
| H21 | -0.389 | -1.999 | 0.036 | -0.389 | -1.999 | 0.036 | -21.6 | 14.4 | 13.3 | 0.0 |
| H22 | 0.952 | -3.081 | -0.412 | 0.952 | -3.081 | -0.412 | -33.7 | 43.2 | -13.8 | 0.0 |

Sum of the work: 6.4 kcal/mol. Energy above the relaxed shape: 6.9 kcal/mol